Relaxed molecules, calculated positions (Å). Atoms in the order of the SMILES, hydrogens last

N1: at (2.719, 1.838, -0.578)
C2: at (2.077, 1.264, 0.196)
C3: at (1.145, 0.585, 1.095)
C4: at (-0.293, 0.746, 0.583)
C5: at (-0.499, 0.097, -0.753)
O6: at (-0.225, 0.840, -1.847)
C7: at (-0.968, -1.137, -1.000)
N8: at (-1.334, -2.070, 0.024)
O9: at (-2.033, -3.011, -0.331)
O10: at (-0.925, -1.908, 1.174)
H11: at (1.236, 1.024, 2.088)
H12: at (1.400, -0.471, 1.166)
H13: at (-0.966, 0.310, 1.313)
H14: at (-0.529, 1.806, 0.476)
H15: at (0.332, 1.589, -1.611)
H16: at (-1.141, -1.502, -1.996)

Bonds of each atom but hydrogen, with their lengths:
N1: C2 1.158
C2: N1 1.158, C3 1.462
C3: C2 1.462, C4 1.535, H11 1.090, H12 1.089
C4: C3 1.535, C5 1.500, H13 1.084, H14 1.091
C5: C4 1.500, O6 1.351, C7 1.343
O6: C5 1.351, H15 0.963
C7: C5 1.343, N8 1.433, H16 1.075
N8: C7 1.433, O9 1.225, O10 1.231
O9: N8 1.225
O10: N8 1.231

Double bonds: C5=C7, N8=O9
Triple bond: N1#C2

SMILES: N#CCC/C(O)=C\[N+](=O)[O-]

---

C1: at (-2.919, 1.704, 0.078)
C2: at (-1.445, 2.017, 0.122)
O3: at (-1.051, 3.163, 0.186)
C4: at (-0.473, 0.881, 0.081)
C5: at (-0.887, -0.452, 0.063)
C6: at (0.051, -1.475, 0.027)
C7: at (1.412, -1.183, 0.004)
C8: at (2.418, -2.285, -0.058)
Cl9: at (2.690, -2.811, -1.754)
C10: at (1.824, 0.150, 0.018)
C11: at (0.891, 1.173, 0.060)
H12: at (-3.474, 2.636, 0.059)
H13: at (-3.161, 1.112, -0.805)
H14: at (-3.212, 1.123, 0.953)
H15: at (-1.938, -0.698, 0.082)
H16: at (-0.274, -2.507, 0.011)
H17: at (3.385, -1.970, 0.322)
H18: at (2.085, -3.166, 0.480)
H19: at (2.881, 0.381, -0.004)
H20: at (1.196, 2.209, 0.077)

Bonds of each atom but hydrogen, with their lengths:
C1: C2 1.508, H12 1.085, H13 1.090, H14 1.090
C2: C1 1.508, O3 1.214, C4 1.496
O3: C2 1.214
C4: C2 1.496, C5 1.396, C11 1.395
C5: C4 1.396, C6 1.388, H15 1.080
C6: C5 1.388, C7 1.392, H16 1.082
C7: C6 1.392, C8 1.493, C10 1.395
C8: C7 1.493, Cl9 1.796, H17 1.086, H18 1.085
Cl9: C8 1.796
C10: C7 1.395, C11 1.385, H19 1.082
C11: C4 1.395, C10 1.385, H20 1.080

Double bond: C2=O3
Aromatic bonds: C4:C5, C4:C11, C5:C6, C6:C7, C7:C10, C10:C11

SMILES: CC(=O)c1ccc(CCl)cc1